Geometry, calculated (isolated molecules, Å, at the energy minimum)

36
C9H16F3N6OP
H -3.8193 1.9827 0.4132
H -0.0420 -2.1963 1.5193
H 4.0470 -2.8339 1.5349
C 3.6910 -1.8057 1.5192
H 3.5403 -1.4419 2.5329
N 0.5213 1.8162 0.9214
C -1.1833 0.9110 -1.3241
H 0.4531 2.2765 -1.6305
H 4.4357 -1.1822 1.0293
H -1.5946 2.4527 0.1290
N 2.3093 0.8194 1.6726
H -0.0178 -0.8393 -0.9076
H -0.8467 3.6778 -3.0845
O -1.4576 -0.6616 0.4947
N -3.2910 1.3231 -0.1423
F 0.4499 -4.3985 0.2793
C 0.9058 -4.0767 1.4940
N 0.5488 0.5581 0.4447
H 1.2293 -2.3957 2.7393
H -1.7274 2.3046 -3.7442
F 2.1179 -4.6443 1.6207
H -1.8188 0.2764 -1.9525
N 1.5816 1.9647 1.6396
C -2.1040 1.9611 -0.6991
H -3.8950 1.0317 -0.9030
C 0.9587 -2.5898 1.7016
P 2.1490 -1.7596 0.5411
N -2.3582 2.8779 -1.8137
H 0.2332 1.1516 -2.9811
H -2.2468 -0.0823 0.5355
C 1.6497 -0.0527 0.9312
C -0.2855 1.7420 -2.2278
C -0.5282 -0.0524 -0.3472
F 0.1045 -4.6667 2.3875
H -2.4127 3.8319 -1.4915
C -1.2972 2.7199 -2.8316

Structure: C[P@@](CC(F)(F)F)c1nnnn1[C@@H](O)[C@@H]1CCN[C@H]1N